Electron affinities of radicals, computed (gas phase, 298.15 K, from a machine-learned potential, ±0.4 kcal/mol):

radical,anion,electron affinity (kcal/mol)
[O]c1c[nH]c(S)n1,[O-]c1c[nH]c(S)n1,41.3
OC1=C[N]C(S)=N1,Oc1c[n-]c(S)n1,51.6
Oc1c[nH]c([S])n1,Oc1c[nH]c([S-])n1,53.5